**Calculated vibrations (isolated molecules, harmonic)**

**C=CC/C=C\[C@@H](OC=C)C(C)=O, C10H14O2**

Frequencies (harmonic, cm-1): 33, 54, 78, 80, 100, 129, 135, 149, 178, 236, 277, 288, 348, 423, 453, 499, 530, 578, 591, 641, 671, 718, 736, 826, 853, 906, 933, 956, 961, 991, 993, 1005, 1012, 1025, 1033, 1064, 1105, 1162, 1230, 1240, 1264, 1281, 1285, 1308, 1323, 1345, 1360, 1396, 1426, 1452, 1456, 1468, 1480, 1483, 1677, 1688, 1706, 1773, 3041, 3050, 3063, 3097, 3124, 3141, 3155, 3165, 3167, 3178, 3180, 3210, 3235, 3272
Zero-point energy: 571 kJ/mol
Entropy at 298.15 K (vibrations below 60 cm^-1 counted as 60): 487.5 J/(mol K)
Rotational constants (GHz): 1.720, 0.504, 0.468

**Fc1nsnc1F, C2F2N2S**

Frequencies (harmonic, cm-1): 241, 285, 347, 506, 545, 613, 616, 732, 789, 891, 908, 1253, 1406, 1559, 1597
Zero-point energy: 73 kJ/mol
Entropy at 298.15 K (vibrations below 60 cm^-1 counted as 60): 309.3 J/(mol K)
Rotational constants (GHz): 3.790, 2.368, 1.457

**N#Cc1ccc(N(C(N)=O)C(=O)O)cc1, C9H7N3O3**

Frequencies (harmonic, cm-1): 9, 52, 67, 90, 108, 118, 143, 162, 228, 296, 364, 413, 415, 450, 459, 497, 545, 553, 555, 570, 648, 658, 742, 749, 762, 784, 803, 851, 858, 896, 976, 991, 997, 1042, 1102, 1122, 1143, 1194, 1217, 1234, 1305, 1329, 1331, 1435, 1442, 1527, 1550, 1617, 1619, 1658, 1732, 1859, 2284, 3203, 3206, 3217, 3220, 3245, 3622, 3760
Zero-point energy: 413 kJ/mol
Entropy at 298.15 K (vibrations below 60 cm^-1 counted as 60): 486.5 J/(mol K)
Rotational constants (GHz): 1.442, 0.339, 0.303

**O/N=C\c1ccc2cnccc2n1, C9H7N3O**

Frequencies (harmonic, cm-1): 66, 112, 155, 179, 251, 320, 388, 435, 440, 462, 481, 550, 596, 631, 681, 713, 800, 806, 828, 830, 837, 857, 887, 948, 954, 984, 995, 1003, 1027, 1052, 1142, 1187, 1215, 1244, 1298, 1332, 1366, 1378, 1411, 1430, 1500, 1520, 1567, 1606, 1635, 1636, 1666, 3151, 3186, 3188, 3192, 3210, 3215, 3304
Zero-point energy: 394 kJ/mol
Entropy at 298.15 K (vibrations below 60 cm^-1 counted as 60): 402.8 J/(mol K)
Rotational constants (GHz): 1.894, 0.550, 0.426

**CC(C)(C)[C@@H](C#N)CB(O)O, C7H14BNO2**

Frequencies (harmonic, cm-1): 45, 67, 87, 140, 155, 212, 238, 261, 280, 289, 324, 348, 367, 390, 403, 443, 457, 514, 564, 603, 656, 701, 720, 780, 857, 879, 952, 956, 966, 973, 1029, 1045, 1051, 1066, 1084, 1180, 1213, 1246, 1267, 1294, 1318, 1353, 1406, 1409, 1413, 1435, 1437, 1467, 1488, 1493, 1498, 1516, 1520, 1528, 2276, 3027, 3028, 3031, 3035, 3040, 3104, 3107, 3109, 3111, 3115, 3117, 3124, 3821, 3844
Zero-point energy: 558 kJ/mol
Entropy at 298.15 K (vibrations below 60 cm^-1 counted as 60): 456.2 J/(mol K)
Rotational constants (GHz): 1.418, 0.905, 0.692

**C=CCC(=O)OOC, C5H8O3**

Frequencies (harmonic, cm-1): 24, 75, 111, 128, 193, 233, 336, 364, 411, 475, 580, 626, 755, 863, 928, 938, 947, 974, 1024, 1041, 1099, 1172, 1179, 1225, 1251, 1319, 1354, 1453, 1458, 1471, 1480, 1516, 1698, 1837, 3041, 3043, 3119, 3131, 3148, 3150, 3183, 3242
Zero-point energy: 333 kJ/mol
Entropy at 298.15 K (vibrations below 60 cm^-1 counted as 60): 392.4 J/(mol K)
Rotational constants (GHz): 4.998, 0.993, 0.977